Distorted molecules: calculated positions (Å), relaxed positions (Å), forces (kJ/mol/Å, ±0.9) and work on the way back, half of force times distance (kJ/mol); atoms in the order of the SMILES, hydrogens last

C=C(CO/C=C\c1ccc(OC)cc1)SC:

32
positions, relaxed positions, forces, work
C -3.239 2.569 2.817 -3.225 2.584 2.762 103.2 84.5 -112.9 4.5
C -2.117 1.824 2.641 -2.122 1.837 2.648 -142.7 43.5 79.0 0.9
C -0.819 2.432 2.246 -0.808 2.452 2.255 41.4 186.6 54.1 2.3
O -0.247 1.872 1.103 -0.230 1.853 1.097 23.3 -45.8 -110.3 1.0
C -0.931 2.107 -0.076 -0.915 2.094 -0.053 123.7 -95.7 78.6 2.5
C -0.681 1.426 -1.208 -0.712 1.416 -1.189 -40.5 84.5 161.5 1.7
C 0.177 0.322 -1.460 0.196 0.298 -1.441 179.7 -77.8 148.0 4.0
C 0.018 -0.424 -2.601 0.022 -0.453 -2.615 -34.7 -6.3 -85.3 0.6
C 0.832 -1.490 -2.892 0.826 -1.536 -2.908 20.0 -145.8 -93.1 4.0
C 1.835 -1.910 -2.019 1.848 -1.904 -2.031 -1.5 30.3 32.5 -0.1
O 2.568 -3.003 -2.390 2.586 -2.986 -2.399 -64.6 44.3 -43.2 0.0
C 3.596 -3.411 -1.539 3.606 -3.394 -1.511 33.2 184.1 80.0 2.9
C 2.027 -1.177 -0.823 2.052 -1.167 -0.868 2.6 -73.8 -140.2 2.8
C 1.231 -0.091 -0.567 1.231 -0.078 -0.583 -127.7 49.8 -103.2 1.1
S -2.177 0.145 3.180 -2.169 0.145 3.164 5.2 4.7 -17.3 0.2
C -1.744 -0.709 1.661 -1.710 -0.756 1.663 106.5 -254.3 101.5 7.9
H -3.203 3.656 2.536 -3.195 3.647 2.560 -10.5 -109.2 47.4 1.0
H -4.195 2.139 3.070 -4.162 2.151 3.078 6.7 -5.6 21.1 0.2
H -0.065 2.320 3.043 -0.075 2.304 3.044 -35.0 -17.4 -27.7 0.3
H -0.933 3.557 2.104 -0.942 3.524 2.083 -10.9 -112.5 8.5 1.8
H -1.658 2.867 0.026 -1.649 2.890 -0.003 -69.4 67.4 -28.1 0.9
H -1.298 1.745 -1.984 -1.326 1.730 -2.022 -83.4 36.0 -135.8 3.5
H -0.758 -0.185 -3.321 -0.767 -0.179 -3.303 2.3 12.8 13.4 0.1
H 0.651 -2.072 -3.819 0.684 -2.115 -3.809 27.2 42.7 72.7 -0.1
H 4.045 -4.253 -1.969 4.056 -4.275 -1.957 61.0 -101.1 -61.6 1.1
H 4.340 -2.594 -1.380 4.364 -2.618 -1.396 -29.7 -55.8 -30.4 0.6
H 3.215 -3.652 -0.567 3.198 -3.650 -0.532 -29.0 -31.9 61.2 1.3
H 2.841 -1.434 -0.191 2.842 -1.422 -0.179 31.1 -6.7 58.4 0.3
H 1.396 0.472 0.310 1.409 0.487 0.319 12.4 49.6 73.3 0.8
H -1.959 -1.817 1.886 -1.925 -1.800 1.882 24.6 151.3 -28.9 1.8
H -2.351 -0.438 0.840 -2.324 -0.434 0.825 -52.7 48.6 -77.2 0.0
H -0.663 -0.656 1.428 -0.660 -0.639 1.422 -71.8 19.0 3.9 0.0

Sum of the work: 49.9 kJ/mol. Energy above the relaxed shape: 50.1 kJ/mol

CC(=O)O[C@@H](O)/C=C\Cl:

16
positions, relaxed positions, forces, work
C -1.011 -2.012 -1.571 -1.009 -1.964 -1.632 -108.6 40.3 -330.1 10.9
C -0.350 -0.793 -1.299 -0.307 -0.666 -1.385 183.3 653.4 -159.4 52.3
O 0.062 0.000 -2.157 0.289 -0.022 -2.217 -43.5 -205.3 135.2 -6.7
O -0.333 -0.245 0.021 -0.423 -0.279 -0.103 -824.7 -1604.7 -415.8 90.2
C 0.039 0.821 0.223 0.287 0.945 0.206 1172.7 1446.3 45.8 234.7
O -0.404 2.124 -0.389 -0.288 2.030 -0.432 102.5 -334.6 -228.7 26.6
C 0.292 1.068 1.585 0.166 1.149 1.675 -420.5 223.3 907.1 76.4
C 0.946 0.559 2.715 1.006 0.657 2.579 -34.1 145.9 -476.3 38.5
Cl 2.317 -0.222 2.069 2.370 -0.320 2.178 189.4 -156.8 123.8 19.4
H -0.813 -2.213 -2.715 -0.854 -2.271 -2.660 -35.7 -11.3 254.1 8.0
H -0.675 -2.652 -0.862 -0.634 -2.720 -0.947 69.4 -277.3 153.7 4.3
H -2.066 -1.808 -1.412 -2.072 -1.838 -1.436 -20.1 -25.6 -3.9 0.5
H 1.392 0.698 -0.098 1.319 0.794 -0.107 -245.0 114.4 -0.8 14.4
H -0.028 1.938 -1.351 -0.075 1.938 -1.367 -129.6 85.4 260.3 1.0
H -0.573 1.623 2.211 -0.671 1.744 2.012 106.1 -36.9 -215.6 14.0
H 0.822 0.978 3.720 0.895 0.823 3.638 38.3 -56.4 -49.3 7.8

Sum of the work: 592.3 kJ/mol. Energy above the relaxed shape: 576.0 kJ/mol